Conformers, computed (gas phase, atoms numbered as in the SMILES, hydrogens last, machine-learned potential, ±0.004 eV)

**O=C(O[C@H]1CC[C@]2(/C=N\O)CC[C@@H]12)[C@@H]1CCCCS1**

conformer	shape	energy above the lowest (eV)
1	O1-C2-O3-C4 -2°; C2-O3-C4-C5 173°; C6-C7-C8-N9 -73°; C8-N9-O10-H26 -179°; O1-C2-C14-C15 -102°; C2 on C14 axial	0.000
2	O1-C2-O3-C4 -3°; C2-O3-C4-C5 173°; C6-C7-C8-N9 -79°; C8-N9-O10-H26 180°; O1-C2-C14-C15 81°; C2 on C14 axial	0.024
3	O1-C2-O3-C4 4°; C2-O3-C4-C5 76°; C6-C7-C8-N9 -75°; C8-N9-O10-H26 -179°; O1-C2-C14-C15 -85°; C2 on C14 equatorial	0.046
4	O1-C2-O3-C4 1°; C2-O3-C4-C5 171°; C6-C7-C8-N9 -79°; C8-N9-O10-H26 180°; O1-C2-C14-C15 12°; C2 on C14 equatorial	0.067

**O=C(O[C@H]1CC[C@@]2(/C=N/O)CC[C@H]12)[C@@H]1CCCCS1**

conformer	shape	energy above the lowest (eV)
1	O1-C2-O3-C4 4°; C2-O3-C4-C5 176°; C6-C7-C8-N9 10°; C8-N9-O10-H26 -179°; O1-C2-C14-C15 41°; C2 on C14 axial	0.000
2	O1-C2-O3-C4 -2°; C2-O3-C4-C5 179°; C6-C7-C8-N9 -104°; C8-N9-O10-H26 180°; O1-C2-C14-C15 93°; C2 on C14 axial	0.081
3	O1-C2-O3-C4 3°; C2-O3-C4-C5 73°; C6-C7-C8-N9 -109°; C8-N9-O10-H26 -179°; O1-C2-C14-C15 11°; C2 on C14 equatorial	0.085
4	O1-C2-O3-C4 -2°; C2-O3-C4-C5 75°; C6-C7-C8-N9 -107°; C8-N9-O10-H26 -178°; O1-C2-C14-C15 107°; C2 on C14 equatorial	0.114
5	O1-C2-O3-C4 -2°; C2-O3-C4-C5 180°; C6-C7-C8-N9 -104°; C8-N9-O10-H26 179°; O1-C2-C14-C15 -104°; C2 on C14 equatorial	0.118